**Geometry, computed (gas phase, Å, at the energy minimum)**

CC(=O)C[C@@H](C)CC1CC1, C9H16O

26
CC(=O)C[C@@H](C)CC1CC1 C9H16O
C -2.9739 2.2020 0.2437
C -1.6960 1.4667 0.5592
O -0.7233 2.0414 0.9977
C -1.7107 -0.0285 0.3164
C -0.3511 -0.7030 0.4302
C -0.5181 -2.2154 0.5106
C 0.5469 -0.2971 -0.7394
C 1.9864 -0.7027 -0.5667
C 3.0621 0.1475 -1.1781
C 2.8593 0.1453 0.3139
H -3.8115 1.7416 0.7682
H -2.8835 3.2452 0.5288
H -3.1838 2.1275 -0.8239
H -2.4136 -0.4509 1.0431
H -2.1589 -0.2184 -0.6648
H 0.1206 -0.3468 1.3488
H -1.1394 -2.4981 1.3608
H -0.9928 -2.6001 -0.3949
H 0.4431 -2.7146 0.6217
H 0.1441 -0.7257 -1.6641
H 0.5154 0.7891 -0.8487
H 2.1842 -1.7664 -0.5504
H 3.9412 -0.3411 -1.5695
H 2.7481 1.0255 -1.7235
H 3.6057 -0.3403 0.9237
H 2.3996 1.0173 0.7572

Rotational constants (GHz): 1.995, 0.750, 0.610

CC(=O)C[C@@H](C)CCc1ccccc1, C13H18O

32
CC(=O)C[C@@H](C)CCc1ccccc1 C13H18O
C -0.2743 -2.7023 0.1610
C -0.9715 -1.5631 0.8548
O -2.1748 -1.4208 0.8093
C -0.0785 -0.6183 1.6299
C -0.7141 0.7147 2.0058
C 0.2286 1.4923 2.9189
C -1.1555 1.5545 0.8008
C -0.0641 1.9277 -0.2109
C 0.3015 0.8528 -1.2065
C -0.6730 0.2672 -2.0180
C -0.3316 -0.6860 -2.9706
C 0.9950 -1.0761 -3.1284
C 1.9750 -0.5041 -2.3251
C 1.6269 0.4522 -1.3757
H 0.2922 -2.3025 -0.6824
H -1.0015 -3.4244 -0.1975
H 0.4372 -3.1812 0.8342
H 0.2073 -1.1554 2.5421
H 0.8498 -0.4766 1.0718
H -1.6240 0.4904 2.5671
H 0.4338 0.9336 3.8323
H 1.1865 1.6864 2.4333
H -0.2043 2.4524 3.2007
H -1.5809 2.4808 1.1944
H -1.9664 1.0374 0.2884
H 0.8396 2.2539 0.3073
H -0.4151 2.7952 -0.7751
H -1.7091 0.5592 -1.9059
H -1.1018 -1.1241 -3.5900
H 1.2608 -1.8171 -3.8687
H 3.0095 -0.7975 -2.4387
H 2.3967 0.8990 -0.7582

Rotational constants (GHz): 0.970, 0.559, 0.458